**Enthalpies of isomers of C8H14O2 (calculated, isolated molecules, 298.15 K, from a machine-learned potential, ±0.8 kJ/mol)**

isomer: relative enthalpy (kJ/mol)
C[C@H]1CC[C@H](C(=O)O)CC1: 0.0
C[C@H]1CC[C@@H](C(=O)O)CC1: 2.4